# Isomers, calculated (isolated molecules, 298.15 K, machine-learned potential, ±1.2 kJ/mol)

## C6H6O

isomer: ΔH relative to the lowest isomer listed (kJ/mol)
C=C/C=C/C=C=O: 0
C#C[C@@H]1C=COC1: 93
C#C[C@@H](C=C)C=O: 94
C#CCOCC#C: 239

## C14H25NO

C=C[C@@H]1CCCCC[C@@H]1O[C@H]1CCC[C@@H]1N: 0
C=C[C@@H]1CCCCC[C@@H]1O[C@@H]1CCC[C@@H]1N: 2
C=C[C@@H]1CCCCC[C@H]1O[C@@H]1CCC[C@@H]1N: 3
C=C[C@@H]1CCCCC[C@@H]1O[C@@H]1CCC[C@H]1N: 3

## C7H13NO3

CO[C@@H]1CCC[C@@H]([N+](=O)[O-])C1: 0
CO[C@@H]1CCC[C@H]([N+](=O)[O-])C1: 2

## C14H14N2O3S2

C=CCSc1c(/C=N/O)ccc2c(S(N)(=O)=O)cccc12: 0
C=CCSc1c(/C=N\O)ccc2c(S(N)(=O)=O)cccc12: 9